## Conformers (calculated, isolated molecules, atoms numbered as in the SMILES, hydrogens last, machine-learned potential, ±0.4 kJ/mol)

### CO[C@@](Cl)(NC(C)=O)C(=O)Nc1c(C)c(/C=N/O)nc(Cl)c1Cl

{"conformer": "1", "shape": "C1-O2-C3-Cl4 -71°; O2-C3-N5-C6 74°; C3-N5-C6-C7 164°; O2-C3-C9-O10 -167°; C3-C9-N11-C12 -174°", "relative_energy_kj_per_mol": 0.0}
{"conformer": "2", "shape": "C1-O2-C3-Cl4 -69°; O2-C3-N5-C6 76°; C3-N5-C6-C7 165°; O2-C3-C9-O10 -166°; C3-C9-N11-C12 171°", "relative_energy_kj_per_mol": 3.8}
{"conformer": "3", "shape": "C1-O2-C3-Cl4 -68°; O2-C3-N5-C6 45°; C3-N5-C6-C7 178°; O2-C3-C9-O10 123°; C3-C9-N11-C12 173°; hydrogen bond N11-H···O8 2.01 Å", "relative_energy_kj_per_mol": 9.7}
{"conformer": "4", "shape": "C1-O2-C3-Cl4 -170°; O2-C3-N5-C6 -59°; C3-N5-C6-C7 -167°; O2-C3-C9-O10 -148°; C3-C9-N11-C12 174°; hydrogen bond N5-H···O10 2.11 Å", "relative_energy_kj_per_mol": 12.0}
{"conformer": "5", "shape": "C1-O2-C3-Cl4 60°; O2-C3-N5-C6 -176°; C3-N5-C6-C7 -13°; O2-C3-C9-O10 107°; C3-C9-N11-C12 -170°", "relative_energy_kj_per_mol": 17.2}

### CO[C@@](Cl)(NC(C)=O)C(=O)Nc1c(C)c(/C=N\O)nc(Cl)c1Cl

{"conformer": "1", "shape": "C1-O2-C3-Cl4 -73°; O2-C3-N5-C6 74°; C3-N5-C6-C7 164°; O2-C3-C9-O10 -166°; C3-C9-N11-C12 -177°", "relative_energy_kj_per_mol": 0.0}
{"conformer": "2", "shape": "C1-O2-C3-Cl4 -71°; O2-C3-N5-C6 74°; C3-N5-C6-C7 164°; O2-C3-C9-O10 -167°; C3-C9-N11-C12 -173°", "relative_energy_kj_per_mol": 2.8}
{"conformer": "3", "shape": "C1-O2-C3-Cl4 -72°; O2-C3-N5-C6 74°; C3-N5-C6-C7 164°; O2-C3-C9-O10 -167°; C3-C9-N11-C12 -176°", "relative_energy_kj_per_mol": 3.8}
{"conformer": "4", "shape": "C1-O2-C3-Cl4 68°; O2-C3-N5-C6 46°; C3-N5-C6-C7 -170°; O2-C3-C9-O10 122°; C3-C9-N11-C12 -169°; hydrogen bond N11-H···O8 1.80 Å; hydrogen bond O18-H···N19 1.75 Å", "relative_energy_kj_per_mol": 12.6}
{"conformer": "5", "shape": "C1-O2-C3-Cl4 -68°; O2-C3-N5-C6 45°; C3-N5-C6-C7 179°; O2-C3-C9-O10 122°; C3-C9-N11-C12 175°; hydrogen bond N11-H···O8 2.00 Å", "relative_energy_kj_per_mol": 18.9}

### CO[C@@H](Cl)[C@@](C)(/C=N\O)c1ncns1

{"conformer": "1", "shape": "C1-O2-C3-Cl4 69°; O2-C3-C5-C6 62°; C3-C5-C7-N8 -58°; C7-N8-O9-H23 179°; C3-C5-C10-N11 -150°", "relative_energy_kj_per_mol": 0.0}
{"conformer": "2", "shape": "C1-O2-C3-Cl4 71°; O2-C3-C5-C6 -58°; C3-C5-C7-N8 170°; C7-N8-O9-H23 -177°; C3-C5-C10-N11 -60°", "relative_energy_kj_per_mol": 0.4}
{"conformer": "3", "shape": "C1-O2-C3-Cl4 73°; O2-C3-C5-C6 -62°; C3-C5-C7-N8 66°; C7-N8-O9-H23 176°; C3-C5-C10-N11 -163°", "relative_energy_kj_per_mol": 4.8}
{"conformer": "4", "shape": "C1-O2-C3-Cl4 69°; O2-C3-C5-C6 -57°; C3-C5-C7-N8 169°; C7-N8-O9-H23 -178°; C3-C5-C10-N11 109°", "relative_energy_kj_per_mol": 8.6}